Conformers (calculated, isolated molecules, atoms numbered as in the SMILES, hydrogens last, machine-learned potential, ±0.1 kcal/mol):

C=C[C@H](N)CC1CCC1:

| conformer | shape | energy above the lowest (kcal/mol) |
| --- | --- | --- |
| 1 | C1-C2-C3-N4 -123°; C2-C3-N4-H14 -180°; C2-C3-C5-C6 -67°; C3-C5-C6-C7 -67° | 0.00 |
| 2 | C1-C2-C3-N4 4°; C2-C3-N4-H14 57°; C2-C3-C5-C6 -168°; C3-C5-C6-C7 173° | 0.36 |
| 3 | C1-C2-C3-N4 -116°; C2-C3-N4-H14 54°; C2-C3-C5-C6 -171°; C3-C5-C6-C7 173° | 0.40 |
| 4 | C1-C2-C3-N4 -121°; C2-C3-N4-H14 179°; C2-C3-C5-C6 -175°; C3-C5-C6-C7 -77° | 0.65 |
| 5 | C1-C2-C3-N4 -121°; C2-C3-N4-H14 59°; C2-C3-C5-C6 -178°; C3-C5-C6-C7 72° | 1.23 |

CS/C=C/C=C/C=C/c1ccc(C)cc1:

| conformer | shape | energy above the lowest (kcal/mol) |
| --- | --- | --- |
| 1 | C1-S2-C3-C4 -150°; C3-C4-C5-C6 -180°; C5-C6-C7-C8 180°; C7-C8-C9-C10 -178° | 0.00 |
| 2 | C1-S2-C3-C4 -156°; C3-C4-C5-C6 -180°; C5-C6-C7-C8 -179°; C7-C8-C9-C10 -172° | 0.04 |
| 3 | C1-S2-C3-C4 149°; C3-C4-C5-C6 -26°; C5-C6-C7-C8 180°; C7-C8-C9-C10 0° | 2.79 |

CS/C=C/C=C\C=C/c1ccc(C)cc1:

| conformer | shape | energy above the lowest (kcal/mol) |
| --- | --- | --- |
| 1 | C1-S2-C3-C4 3°; C3-C4-C5-C6 172°; C5-C6-C7-C8 -45°; C7-C8-C9-C10 -23° | 0.00 |
| 2 | C1-S2-C3-C4 155°; C3-C4-C5-C6 -179°; C5-C6-C7-C8 -171°; C7-C8-C9-C10 37° | 0.91 |
| 3 | C1-S2-C3-C4 -150°; C3-C4-C5-C6 179°; C5-C6-C7-C8 173°; C7-C8-C9-C10 -38° | 0.92 |
| 4 | C1-S2-C3-C4 -158°; C3-C4-C5-C6 -180°; C5-C6-C7-C8 -171°; C7-C8-C9-C10 -146° | 0.94 |
| 5 | C1-S2-C3-C4 -153°; C3-C4-C5-C6 168°; C5-C6-C7-C8 -45°; C7-C8-C9-C10 -36° | 3.25 |

CS/C=C/C=C\C=C\c1ccc(C)cc1:

| conformer | shape | energy above the lowest (kcal/mol) |
| --- | --- | --- |
| 1 | C1-S2-C3-C4 -154°; C3-C4-C5-C6 179°; C5-C6-C7-C8 -179°; C7-C8-C9-C10 -176° | 0.00 |
| 2 | C1-S2-C3-C4 -151°; C3-C4-C5-C6 180°; C5-C6-C7-C8 179°; C7-C8-C9-C10 -2° | 0.00 |
| 3 | C1-S2-C3-C4 -151°; C3-C4-C5-C6 180°; C5-C6-C7-C8 -180°; C7-C8-C9-C10 -3° | 0.00 |
| 4 | C1-S2-C3-C4 153°; C3-C4-C5-C6 -179°; C5-C6-C7-C8 178°; C7-C8-C9-C10 172° | 0.03 |

CC[C@H](O)CCl:

| conformer | shape | energy above the lowest (kcal/mol) |
| --- | --- | --- |
| 1 | C1-C2-C3-O4 -61°; C2-C3-O4-H13 -177°; C2-C3-C5-Cl6 180° | 0.00 |
| 2 | C1-C2-C3-O4 -173°; C2-C3-O4-H13 -176°; C2-C3-C5-Cl6 180° | 0.63 |
| 3 | C1-C2-C3-O4 -177°; C2-C3-O4-H13 -68°; C2-C3-C5-Cl6 61° | 0.82 |
| 4 | C1-C2-C3-O4 -60°; C2-C3-O4-H13 -71°; C2-C3-C5-Cl6 65° | 0.83 |
| 5 | C1-C2-C3-O4 62°; C2-C3-O4-H13 -178°; C2-C3-C5-Cl6 -177° | 0.85 |

CP(C)CC(=O)/C=C/c1cccs1:

| conformer | shape | energy above the lowest (kcal/mol) |
| --- | --- | --- |
| 1 | C1-P2-C4-C5 -47°; P2-C4-C5-O6 -86°; C4-C5-C7-C8 -179°; C7-C8-C9-C10 180° | 0.00 |
| 2 | C1-P2-C4-C5 57°; P2-C4-C5-O6 -83°; C4-C5-C7-C8 -180°; C7-C8-C9-C10 179° | 0.01 |
| 3 | C1-P2-C4-C5 170°; P2-C4-C5-O6 -103°; C4-C5-C7-C8 178°; C7-C8-C9-C10 178° | 0.40 |
| 4 | C1-P2-C4-C5 58°; P2-C4-C5-O6 -81°; C4-C5-C7-C8 2°; C7-C8-C9-C10 180° | 0.52 |
| 5 | C1-P2-C4-C5 166°; P2-C4-C5-O6 -100°; C4-C5-C7-C8 -4°; C7-C8-C9-C10 -180° | 0.62 |